# Bond strengths of CC(=O)OCN=CCCO, computed (isolated molecules, 298.15 K, machine-learned potential, ±0.5 kcal/mol)

bond: radicals formed; bond dissociation enthalpy (kcal/mol)
- C-N: [CH2]OC(C)=O + [N]=CCCO; 77.4
- C-O: CC([O])=O + [CH2]N=CCCO; 78.9
- C-C: [CH2]C=NCOC(C)=O + [CH2]O; 79.1
- C-H: CC(=O)O[CH]N=CCCO + hydrogen atom, [H]; 87.7
- C-H: CC(=O)OCN=C[CH]CO + hydrogen atom, [H]; 89.8
- C-H: CC(=O)OCN=CC[CH]O + hydrogen atom, [H]; 94.7
- C-C: [CH]=NCOC(C)=O + [CH2]CO; 94.9
- C-C: methyl radical, [CH3] + O=[C]OCN=CCCO; 95.1
- C-O: [CH2]CC=NCOC(C)=O + hydroxyl radical, [OH]; 97.1
- C-O: acetyl radical, C[C]=O + [O]CN=CCCO; 97.8
- C-H: CC(=O)OCN=[C]CCO + hydrogen atom, [H]; 98.3
- C-H: [CH2]C(=O)OCN=CCCO + hydrogen atom, [H]; 98.6
- O-H: CC(=O)OCN=CCC[O] + hydrogen atom, [H]; 107.9